Isomers of C15H14F2, calculated (isolated molecules, 298.15 K, ±3 kJ/mol):

isomer: enthalpy above the lowest of these (kJ/mol)
Fc1ccc(CCCc2ccc(F)cc2)cc1: 27
Fc1ccc(C[C@@H](F)Cc2ccccc2)cc1: 18
Cc1ccc([C@@H](c2ccccc2)C(F)F)cc1: 3
FC(F)[C@@H](Cc1ccccc1)c1ccccc1: 0
Cc1ccc(Cc2cccc(C(F)F)c2)cc1: 0